Geometry and vibrations, calculated (gas phase, Å, at the energy minimum):

CC(=O)O[C@H]1CCC[C@@H](N(C)C)C1, C10H19NO2:

32
CC(=O)O[C@H]1CCC[C@@H](N(C)C)C1
C -0.837 3.608 2.524
C -1.068 2.622 1.418
O -2.142 2.183 1.091
O 0.092 2.287 0.826
C 0.006 1.324 -0.247
C 1.235 1.513 -1.109
C 1.247 0.483 -2.234
C 1.162 -0.940 -1.688
C -0.081 -1.111 -0.823
N -0.258 -2.501 -0.403
C -1.617 -2.775 0.026
C 0.682 -2.943 0.611
C -0.071 -0.083 0.317
H -1.788 3.879 2.969
H -0.338 4.492 2.134
H -0.186 3.167 3.275
H -0.899 1.540 -0.818
H 1.249 2.528 -1.509
H 2.123 1.393 -0.484
H 2.147 0.603 -2.837
H 0.397 0.664 -2.899
H 1.132 -1.668 -2.498
H 2.058 -1.147 -1.096
H -0.945 -0.889 -1.459
H -1.727 -3.845 0.202
H -1.898 -2.252 0.952
H -2.315 -2.484 -0.758
H 0.509 -2.480 1.593
H 0.588 -4.021 0.731
H 1.704 -2.728 0.305
H -0.964 -0.178 0.933
H 0.804 -0.242 0.954

Harmonic vibrations (cm^-1): 16, 55, 63, 79, 101, 128, 190, 214, 250, 258, 272, 295, 318, 354, 367, 436, 461, 470, 484, 541, 561, 615, 662, 802, 856, 874, 890, 923, 928, 956, 986, 1010, 1052, 1059, 1071, 1072, 1085, 1096, 1118, 1124, 1159, 1175, 1195, 1220, 1248, 1286, 1291, 1293, 1304, 1320, 1344, 1353, 1380, 1382, 1400, 1401, 1417, 1422, 1445, 1473, 1480, 1488, 1489, 1490, 1494, 1498, 1505, 1510, 1516, 1525, 1793, 2953, 2956, 3011, 3026, 3033, 3035, 3038, 3065, 3067, 3072, 3077, 3087, 3094, 3097, 3104, 3119, 3127, 3142, 3182
Zero-point energy: 752 kJ/mol
Entropy at 298.15 K (vibrations below 60 cm^-1 counted as 60): 495.4 J/(mol K)
Rotational constants (GHz): 1.159, 0.480, 0.386

C[S@](=O)[C@@H](NC=O)C(=O)O, C4H7NO4S:

17
C[S@](=O)[C@@H](NC=O)C(=O)O
C 2.029 0.106 -0.239
S 0.749 -0.953 -0.915
O 0.626 -0.608 -2.369
C -0.704 -0.104 -0.157
N -0.748 -0.281 1.256
C -1.291 -1.418 1.782
O -1.583 -2.386 1.118
C -0.699 1.384 -0.494
O -0.858 2.212 0.364
O -0.504 1.684 -1.766
H 1.887 1.130 -0.581
H 2.974 -0.285 -0.608
H 1.997 0.039 0.847
H -1.540 -0.606 -0.650
H -0.735 0.572 1.796
H -1.416 -1.369 2.871
H -0.184 0.884 -2.255

Harmonic vibrations (cm^-1): 58, 86, 107, 144, 181, 202, 249, 272, 318, 325, 372, 411, 504, 578, 597, 685, 708, 783, 833, 871, 943, 963, 996, 1030, 1058, 1096, 1211, 1229, 1278, 1333, 1348, 1415, 1455, 1476, 1484, 1508, 1767, 1820, 3028, 3048, 3062, 3156, 3162, 3249, 3577
Zero-point energy: 323 kJ/mol
Entropy at 298.15 K (vibrations below 60 cm^-1 counted as 60): 424.3 J/(mol K)
Rotational constants (GHz): 1.446, 1.039, 0.769

C(#CC1CCCC1)c1ccccc1, C13H14:

27
C(#CC1CCCC1)c1ccccc1
C 0.665 -0.398 -0.284
C 0.709 0.138 0.800
C 0.710 0.803 2.104
C 0.357 2.293 1.968
C -1.165 2.298 1.754
C -1.685 0.996 2.413
C -0.443 0.295 2.984
C 0.612 -1.041 -1.561
C 1.790 -1.410 -2.221
C 1.732 -2.038 -3.457
C 0.503 -2.305 -4.052
C -0.672 -1.938 -3.403
C -0.620 -1.310 -2.166
H 1.681 0.656 2.579
H 0.903 2.783 1.166
H 0.611 2.788 2.906
H -1.390 2.295 0.689
H -1.624 3.188 2.180
H -2.159 0.361 1.666
H -2.424 1.191 3.188
H -0.525 -0.790 2.984
H -0.258 0.622 4.008
H 2.742 -1.199 -1.755
H 2.648 -2.319 -3.958
H 0.461 -2.794 -5.015
H -1.630 -2.141 -3.861
H -1.530 -1.023 -1.658

Harmonic vibrations (cm^-1): 6, 45, 54, 73, 116, 156, 252, 321, 350, 408, 456, 491, 524, 545, 631, 643, 660, 702, 734, 769, 822, 828, 858, 876, 902, 912, 933, 959, 989, 1001, 1005, 1018, 1029, 1050, 1072, 1094, 1096, 1173, 1181, 1182, 1196, 1230, 1238, 1282, 1294, 1306, 1314, 1317, 1351, 1352, 1352, 1382, 1476, 1486, 1497, 1499, 1521, 1530, 1620, 1649, 2289, 3047, 3049, 3062, 3070, 3075, 3098, 3113, 3118, 3126, 3182, 3189, 3198, 3204, 3211
Zero-point energy: 609 kJ/mol
Entropy at 298.15 K (vibrations below 60 cm^-1 counted as 60): 453.1 J/(mol K)
Rotational constants (GHz): 2.206, 0.338, 0.318

O=C[C@H](CC(=O)O)c1ccccc1, C10H10O3:

23
O=C[C@H](CC(=O)O)c1ccccc1
O -1.819 -2.212 0.396
C -0.738 -1.957 -0.074
C 0.165 -0.853 0.434
C -0.370 -0.269 1.732
C -0.317 -1.271 2.852
O 0.332 -2.284 2.851
O -1.063 -0.884 3.903
C 0.315 0.188 -0.653
C 1.573 0.527 -1.147
C 1.707 1.493 -2.139
C 0.581 2.128 -2.650
C -0.680 1.790 -2.167
C -0.812 0.824 -1.177
H -0.353 -2.511 -0.947
H 1.141 -1.308 0.617
H 0.228 0.593 2.031
H -1.397 0.074 1.619
H -0.958 -1.567 4.577
H 2.451 0.035 -0.750
H 2.689 1.748 -2.512
H 0.683 2.878 -3.421
H -1.560 2.276 -2.564
H -1.796 0.560 -0.811

Harmonic vibrations (cm^-1): 33, 45, 58, 79, 94, 167, 228, 256, 278, 337, 410, 437, 510, 538, 571, 624, 639, 663, 698, 713, 771, 820, 862, 882, 916, 937, 966, 991, 1009, 1019, 1032, 1051, 1102, 1129, 1169, 1175, 1202, 1206, 1232, 1260, 1312, 1337, 1361, 1368, 1410, 1435, 1458, 1488, 1533, 1633, 1652, 1776, 1816, 2950, 3061, 3066, 3126, 3172, 3176, 3188, 3199, 3209, 3771
Zero-point energy: 476 kJ/mol
Entropy at 298.15 K (vibrations below 60 cm^-1 counted as 60): 459.3 J/(mol K)
Rotational constants (GHz): 1.766, 0.422, 0.405

CSC(=O)CC=O, C4H6O2S:

13
CSC(=O)CC=O
C 1.347 -2.090 -0.778
S 1.482 -0.561 0.158
C -0.049 0.171 -0.306
O -0.846 -0.355 -1.046
C -0.302 1.519 0.333
C -1.583 1.477 1.138
O -1.681 1.950 2.241
H 0.452 -2.625 -0.480
H 1.308 -1.872 -1.840
H 2.232 -2.676 -0.546
H -0.445 2.231 -0.482
H 0.519 1.849 0.966
H -2.433 0.981 0.642

Harmonic vibrations (cm^-1): 36, 80, 97, 114, 196, 251, 334, 455, 527, 576, 712, 746, 840, 970, 982, 1012, 1057, 1094, 1209, 1303, 1357, 1409, 1452, 1468, 1478, 1728, 1784, 2975, 3052, 3068, 3135, 3170, 3170
Zero-point energy: 250 kJ/mol
Entropy at 298.15 K (vibrations below 60 cm^-1 counted as 60): 385.0 J/(mol K)
Rotational constants (GHz): 5.092, 1.136, 1.019

N=C/C=C/CCO, C5H9NO:

16
N=C/C=C/CCO
N -0.723 -1.445 -3.324
C -0.901 -0.661 -2.330
C 0.149 -0.449 -1.343
C -0.019 0.359 -0.290
C 1.014 0.600 0.762
C 0.524 0.219 2.147
O -0.580 1.059 2.457
H -1.558 -1.472 -3.904
H -1.832 -0.114 -2.162
H 1.078 -0.983 -1.505
H -0.967 0.872 -0.162
H 1.279 1.659 0.783
H 1.918 0.033 0.535
H 1.329 0.358 2.872
H 0.223 -0.832 2.158
H -0.934 0.797 3.307

Harmonic vibrations (cm^-1): 54, 101, 149, 190, 214, 256, 338, 451, 483, 550, 759, 846, 894, 920, 1003, 1058, 1096, 1096, 1102, 1116, 1183, 1253, 1262, 1283, 1324, 1329, 1380, 1421, 1451, 1475, 1530, 1652, 1711, 3012, 3036, 3045, 3058, 3095, 3158, 3170, 3473, 3863
Zero-point energy: 358 kJ/mol
Entropy at 298.15 K (vibrations below 60 cm^-1 counted as 60): 372.2 J/(mol K)
Rotational constants (GHz): 8.923, 0.962, 0.912